# Conformers of CN[C@@]12CSCC[C@H]1CCC[C@@H]1C[C@@H](C(C)=O)N[C@@H]12, calculated (isolated molecules, atoms numbered as in the SMILES, hydrogens last, machine-learned potential, ±0.4 kJ/mol)

{"conformer": "1", "shape": "C1-N2-C3-C4 42°; C13-C14-C15-C16 -64°; N2 on C3 axial; C19 on C3 equatorial; C9 on C8 equatorial; hydrogen bond N18-H···O17 2.18 Å", "energy_above_the_lowest_kj_per_mol": 0.00}
{"conformer": "2", "shape": "C1-N2-C3-C4 56°; C13-C14-C15-C16 -70°", "energy_above_the_lowest_kj_per_mol": 0.70}
{"conformer": "3", "shape": "C1-N2-C3-C4 66°; C13-C14-C15-C16 -59°; N2 on C3 axial; C19 on C3 equatorial; C9 on C8 equatorial", "energy_above_the_lowest_kj_per_mol": 3.73}
{"conformer": "4", "shape": "C1-N2-C3-C4 57°; C13-C14-C15-C16 161°", "energy_above_the_lowest_kj_per_mol": 5.72}
{"conformer": "5", "shape": "C1-N2-C3-C4 56°; C13-C14-C15-C16 88°", "energy_above_the_lowest_kj_per_mol": 6.03}